# Conformers, computed (isolated molecules, atoms numbered as in the SMILES, hydrogens last, from a machine-learned potential, ±0.4 kJ/mol)

## N[C@]1(/N=N/c2ccncn2)C[C@H](O)CS1

| conformer | shape | relative energy (kJ/mol) |
| --- | --- | --- |
| 1 | H16-N1-C2-N3 -65°; N1-C2-N3-N4 11°; N3-N4-C5-C6 -35°; C11-C12-O13-H24 -38°; hydrogen bond O13-H···N1 2.01 Å | 0.0 |
| 2 | H16-N1-C2-N3 -64°; N1-C2-N3-N4 15°; N3-N4-C5-C6 -138°; C11-C12-O13-H24 -39°; hydrogen bond O13-H···N1 2.03 Å | 6.3 |
| 3 | H16-N1-C2-N3 -64°; N1-C2-N3-N4 14°; N3-N4-C5-C6 146°; C11-C12-O13-H24 -39°; hydrogen bond O13-H···N1 2.02 Å | 8.8 |

## N[C@]1(/N=N/c2ccncn2)C[C@@H](O)CS1

| conformer | shape | relative energy (kJ/mol) |
| --- | --- | --- |
| 1 | H16-N1-C2-N3 51°; N1-C2-N3-N4 14°; N3-N4-C5-C6 -34°; C11-C12-O13-H24 -166° | 0.0 |
| 2 | H16-N1-C2-N3 -69°; N1-C2-N3-N4 12°; N3-N4-C5-C6 -35°; C11-C12-O13-H24 -79° | 0.5 |
| 3 | H16-N1-C2-N3 -67°; N1-C2-N3-N4 13°; N3-N4-C5-C6 -35°; C11-C12-O13-H24 57° | 0.8 |
| 4 | H16-N1-C2-N3 53°; N1-C2-N3-N4 20°; N3-N4-C5-C6 -133°; C11-C12-O13-H24 -168° | 6.8 |

## N[C@]1(N[C@H]2CC[C@H]3OC[C@H]32)C[C@H](S)CN[C@@]1(Cl)C(=O)O

| conformer | shape | relative energy (kJ/mol) |
| --- | --- | --- |
| 1 | H21-N1-C2-N3 179°; N1-C2-N3-C4 -43°; C2-N3-C4-C5 174°; C11-C12-S13-H36 172°; N15-C16-C18-O19 167°; N1 on C2 equatorial; N3 on C2 axial; S13 on C12 equatorial; Cl17 on C16 axial; C18 on C16 equatorial; hydrogen bond N1-H···O19 2.15 Å | 0.0 |
| 2 | H21-N1-C2-N3 46°; N1-C2-N3-C4 51°; C2-N3-C4-C5 104°; C11-C12-S13-H36 171°; N15-C16-C18-O19 -16°; N1 on C2 equatorial; N3 on C2 axial; S13 on C12 equatorial; Cl17 on C16 axial; C18 on C16 equatorial; hydrogen bond O20-H···N1 1.77 Å | 4.2 |
| 3 | H21-N1-C2-N3 -42°; N1-C2-N3-C4 -76°; C2-N3-C4-C5 68°; C11-C12-S13-H36 174°; N15-C16-C18-O19 -14°; N1 on C2 equatorial; N3 on C2 axial; S13 on C12 equatorial; Cl17 on C16 axial; C18 on C16 equatorial; hydrogen bond N3-H···N15 2.26 Å | 11.4 |
| 4 | H21-N1-C2-N3 167°; N1-C2-N3-C4 62°; C2-N3-C4-C5 178°; C11-C12-S13-H36 -60°; N15-C16-C18-O19 162°; N1 on C2 equatorial; N3 on C2 axial; S13 on C12 equatorial; Cl17 on C16 axial; C18 on C16 equatorial; hydrogen bond N1-H···O19 2.19 Å | 14.3 |
| 5 | H21-N1-C2-N3 56°; N1-C2-N3-C4 -65°; C2-N3-C4-C5 109°; C11-C12-S13-H36 64°; N15-C16-C18-O19 -20°; N1 on C2 equatorial; N3 on C2 axial; S13 on C12 equatorial; Cl17 on C16 axial; C18 on C16 equatorial; hydrogen bond O20-H···N1 1.77 Å | 14.3 |

## N[C@]1(N[C@H]2CC[C@H]3OC[C@H]32)C[C@@H](S)CN[C@]1(Cl)C(=O)O

| conformer | shape | relative energy (kJ/mol) |
| --- | --- | --- |
| 1 | H21-N1-C2-N3 -51°; N1-C2-N3-C4 -50°; C2-N3-C4-C5 177°; C11-C12-S13-H36 -171°; N15-C16-C18-O19 18°; N1 on C2 axial; N3 on C2 equatorial; S13 on C12 equatorial; Cl17 on C16 axial; C18 on C16 equatorial; hydrogen bond O20-H···N3 1.72 Å | 0.0 |
| 2 | H21-N1-C2-N3 -169°; N1-C2-N3-C4 -133°; C2-N3-C4-C5 154°; C11-C12-S13-H36 -66°; N15-C16-C18-O19 17°; N1 on C2 axial; N3 on C2 equatorial; S13 on C12 equatorial; Cl17 on C16 axial; C18 on C16 equatorial; hydrogen bond O20-H···N3 1.75 Å | 8.4 |
| 3 | H21-N1-C2-N3 62°; N1-C2-N3-C4 -86°; C2-N3-C4-C5 65°; C11-C12-S13-H36 -173°; N15-C16-C18-O19 62°; N1 on C2 axial; N3 on C2 equatorial; S13 on C12 equatorial; Cl17 on C16 axial; C18 on C16 equatorial; hydrogen bond O20-H···N1 1.77 Å | 21.2 |
| 4 | H21-N1-C2-N3 -42°; N1-C2-N3-C4 -140°; C2-N3-C4-C5 160°; C11-C12-S13-H36 -65°; N15-C16-C18-O19 -151°; N1 on C2 axial; N3 on C2 equatorial; S13 on C12 equatorial; Cl17 on C16 axial; C18 on C16 equatorial; hydrogen bond N3-H···O19 2.15 Å; hydrogen bond O20-H···N15 1.98 Å | 34.3 |

## N[C@]1(N[C@H]2CC[C@@H]3OC[C@H]23)C[C@H](S)CN[C@]1(Cl)C(=O)O

| conformer | shape | relative energy (kJ/mol) |
| --- | --- | --- |
| 1 | H21-N1-C2-N3 177°; N1-C2-N3-C4 -53°; C2-N3-C4-C5 97°; C11-C12-S13-H36 57°; N15-C16-C18-O19 19°; N1 on C2 axial; N3 on C2 equatorial; S13 on C12 axial; Cl17 on C16 axial; C18 on C16 equatorial; hydrogen bond O20-H···N3 1.73 Å | 0.0 |
| 2 | H21-N1-C2-N3 -61°; N1-C2-N3-C4 -52°; C2-N3-C4-C5 145°; C11-C12-S13-H36 62°; N15-C16-C18-O19 -136°; N1 on C2 equatorial; N3 on C2 axial; S13 on C12 equatorial; Cl17 on C16 equatorial; C18 on C16 axial; hydrogen bond N1-H···O19 2.15 Å | 30.6 |
| 3 | H21-N1-C2-N3 -45°; N1-C2-N3-C4 -156°; C2-N3-C4-C5 92°; C11-C12-S13-H36 -55°; N15-C16-C18-O19 -152°; N1 on C2 axial; N3 on C2 equatorial; S13 on C12 axial; Cl17 on C16 axial; C18 on C16 equatorial; hydrogen bond N3-H···O19 2.16 Å; hydrogen bond O20-H···N15 1.97 Å | 38.9 |
| 4 | H21-N1-C2-N3 -67°; N1-C2-N3-C4 -49°; C2-N3-C4-C5 152°; C11-C12-S13-H36 177°; N15-C16-C18-O19 6°; N1 on C2 equatorial; N3 on C2 axial; S13 on C12 equatorial; Cl17 on C16 equatorial; C18 on C16 axial | 40.3 |
| 5 | H21-N1-C2-N3 -56°; N1-C2-N3-C4 -65°; C2-N3-C4-C5 135°; C11-C12-S13-H36 175°; N15-C16-C18-O19 22°; N1 on C2 equatorial; N3 on C2 axial; S13 on C12 equatorial; Cl17 on C16 equatorial; C18 on C16 axial | 44.5 |

## N[C@]1(NC[C@H]2CC[C@H]3CNC[C@H]3C2)CCSCNC1

| conformer | shape | relative energy (kJ/mol) |
| --- | --- | --- |
| 1 | H20-N1-C2-N3 163°; N1-C2-N3-C4 164°; C2-N3-C4-C5 166°; N3-C4-C5-C6 -66° | 0.0 |
| 2 | H20-N1-C2-N3 163°; N1-C2-N3-C4 164°; C2-N3-C4-C5 174°; N3-C4-C5-C6 168° | 0.7 |
| 3 | H20-N1-C2-N3 86°; N1-C2-N3-C4 -52°; C2-N3-C4-C5 171°; N3-C4-C5-C6 62°; C4 on C5 equatorial; C9 on C8 axial; C11 on C12 equatorial | 1.1 |
| 4 | H20-N1-C2-N3 -67°; N1-C2-N3-C4 72°; C2-N3-C4-C5 -169°; N3-C4-C5-C6 64°; C4 on C5 equatorial; C9 on C8 axial; C11 on C12 equatorial | 4.0 |
| 5 | H20-N1-C2-N3 -166°; N1-C2-N3-C4 -170°; C2-N3-C4-C5 -177°; N3-C4-C5-C6 63°; C4 on C5 equatorial; C9 on C8 axial; C11 on C12 equatorial | 4.7 |